Computed electron affinities of radicals (gas phase, 298.15 K, ±2 kJ/mol)

radical	anion	electron affinity (kJ/mol)
COP([O])(=O)OC	COP(=O)([O-])OC	407.9
COP([O])(=O)OCCF	COP(=O)([O-])OCCF	436.3
COP([O])(=O)OCC=O	COP(=O)([O-])OCC=O	449.5